# Conformers, computed (gas phase, atoms numbered as in the SMILES, hydrogens last, ±0.1 kcal/mol)

## CCC/C(=N/Cc1ccco1)OC

| conformer | shape | relative energy (kcal/mol) |
| --- | --- | --- |
| 1 | C1-C2-C3-C4 -180°; C2-C3-C4-N5 0°; C4-N5-C6-C7 -180°; N5-C6-C7-C8 0°; C3-C4-O12-C13 0° | 0.00 |
| 2 | C1-C2-C3-C4 73°; C2-C3-C4-N5 8°; C4-N5-C6-C7 -179°; N5-C6-C7-C8 0°; C3-C4-O12-C13 1° | 0.11 |
| 3 | C1-C2-C3-C4 -66°; C2-C3-C4-N5 100°; C4-N5-C6-C7 178°; N5-C6-C7-C8 0°; C3-C4-O12-C13 -22° | 0.88 |
| 4 | C1-C2-C3-C4 72°; C2-C3-C4-N5 10°; C4-N5-C6-C7 82°; N5-C6-C7-C8 -105°; C3-C4-O12-C13 4° | 0.98 |
| 5 | C1-C2-C3-C4 -72°; C2-C3-C4-N5 -9°; C4-N5-C6-C7 -85°; N5-C6-C7-C8 103°; C3-C4-O12-C13 5° | 1.00 |

## c1ccc(CCSSCc2ccco2)cc1

| conformer | shape | relative energy (kcal/mol) |
| --- | --- | --- |
| 1 | C3-C4-C5-C6 -86°; C4-C5-C6-S7 175°; C5-C6-S7-S8 -62°; C6-S7-S8-C9 -88°; S7-S8-C9-C10 57° | 0.00 |
| 2 | C3-C4-C5-C6 -95°; C4-C5-C6-S7 -178°; C5-C6-S7-S8 180°; C6-S7-S8-C9 -89°; S7-S8-C9-C10 57° | 1.17 |
| 3 | C3-C4-C5-C6 97°; C4-C5-C6-S7 178°; C5-C6-S7-S8 -62°; C6-S7-S8-C9 -86°; S7-S8-C9-C10 66° | 1.30 |
| 4 | C3-C4-C5-C6 30°; C4-C5-C6-S7 58°; C5-C6-S7-S8 62°; C6-S7-S8-C9 -94°; S7-S8-C9-C10 -58° | 1.70 |
| 5 | C3-C4-C5-C6 -113°; C4-C5-C6-S7 68°; C5-C6-S7-S8 -156°; C6-S7-S8-C9 83°; S7-S8-C9-C10 64° | 2.13 |

## Sc1ccnc(CCl)n1

| conformer | shape | relative energy (kcal/mol) |
| --- | --- | --- |
| 1 | H10-S1-C2-C3 179°; N5-C6-C7-Cl8 -92° | 0.00 |
| 2 | H10-S1-C2-C3 0°; N5-C6-C7-Cl8 -90° | 1.01 |